# Computed tautomeric equilibria (gas phase, 298.15 K, from a machine-learned potential, ±0.5 kcal/mol)

| tautomer A | tautomer B | ΔH (A to B) (kcal/mol) | ΔG (A to B) (kcal/mol) | B at equilibrium (%) |
| --- | --- | --- | --- | --- |
| CS(=O)(=O)C(N)C(=O)O | CS(=O)(=O)C(N)=C(O)O | 11.3 | 11.9 | <1 |
| CS(=O)(=O)C(N)C(=O)O | CS(=O)(=O)C(=N)C(O)O | 22.1 | 22.1 | <1 |
| C#CCOC(=O)C(N)C=C | C#CCOC(O)C(=N)C=C | 14.4 | 15.3 | <1 |
| C#CCOC(=O)C(N)C=C | C#CCOC(O)=C(N)C=C | 16.3 | 16.6 | <1 |
| CC(=O)NCC(=O)C(C=O)C(C)C1CCC1 | C=C(O)NCC(=O)C(C=O)C(C)C1CCC1 | 28.0 | 29.3 | <1 |
| CC(=O)NCC(=O)C(C=O)C(C)C1CCC1 | CC(O)=NCC(=O)C(C=O)C(C)C1CCC1 | 16.4 | 16.6 | <1 |
| CC(=O)NCC(=O)C(C=O)C(C)C1CCC1 | CC(O)=NCC(=O)C(=CO)C(C)C1CCC1 | 15.0 | 16.8 | <1 |
| CC(=O)NCC(=O)C(C=O)C(C)C1CCC1 | C=C(O)NCC(O)=C(C=O)C(C)C1CCC1 | 26.5 | 28.5 | <1 |
| CCN1CCOC(C=O)C1 | CCN1CCOC(=CO)C1 | 5.6 | 6.2 | <1 |
| COC(N)C(=O)NCCO | COC(N)=C(O)NCCO | 27.9 | 27.3 | <1 |
| COC(N)C(=O)NCCO | COC(=N)C(O)NCCO | 14.6 | 14.6 | <1 |
| COC(N)C(=O)NCCO | COC(N)C(O)=NCCO | 13.7 | 14.0 | <1 |
| NCNC(=O)c1cccc(Cl)c1 | NCN=C(O)c1cccc(Cl)c1 | 10.4 | 11.0 | <1 |